Bond dissociation enthalpies, calculated (isolated molecules, 298.15 K, machine-learned potential, ±2 kJ/mol)

CC(C)(C)c1ccc(CO)[nH]1:

bond: radicals formed | bond dissociation enthalpy (kJ/mol)
C-C: methyl radical ([CH3]) + C[C](C)c1ccc(CO)[nH]1 | 310
C-O: [CH2]c1ccc(C(C)(C)C)[nH]1 + hydroxyl radical ([OH]) | 333
C-H: CC(C)(C)c1ccc([CH]O)[nH]1 + hydrogen atom ([H]) | 351
N-H: CC(C)(C)C1=CC=C(CO)[N]1 + hydrogen atom ([H]) | 379
C-H: [CH2]C(C)(C)c1ccc(CO)[nH]1 + hydrogen atom ([H]) | 427
O-H: CC(C)(C)c1ccc(C[O])[nH]1 + hydrogen atom ([H]) | 441
C-C: tert-butyl radical (C[C](C)C) + OCc1cc[c][nH]1 | 449
C-C: CC(C)(C)c1cc[c][nH]1 + [CH2]O | 452
C-H: CC(C)(C)c1[c]cc(CO)[nH]1 + hydrogen atom ([H]) | 498
C-H: CC(C)(C)c1c[c]c(CO)[nH]1 + hydrogen atom ([H]) | 498

CC(C)(C)c1ccc(Cl)[nH]1:

C-C: methyl radical ([CH3]) + C[C](C)c1ccc(Cl)[nH]1 | 310
N-H: CC(C)(C)C1=CC=C(Cl)[N]1 + hydrogen atom ([H]) | 362
C-Cl: CC(C)(C)c1cc[c][nH]1 + chlorine atom ([Cl]) | 426
C-H: [CH2]C(C)(C)c1ccc(Cl)[nH]1 + hydrogen atom ([H]) | 426
C-C: tert-butyl radical (C[C](C)C) + Clc1cc[c][nH]1 | 452
C-H: CC(C)(C)c1[c]cc(Cl)[nH]1 + hydrogen atom ([H]) | 498
C-H: CC(C)(C)c1c[c]c(Cl)[nH]1 + hydrogen atom ([H]) | 504

CC(C)(C)c1ccc(O)[nH]1:

O-H: CC(C)(C)c1ccc([O])[nH]1 + hydrogen atom ([H]) | 276
C-C: methyl radical ([CH3]) + C[C](C)c1ccc(O)[nH]1 | 307
N-H: CC(C)(C)C1=CC=C(O)[N]1 + hydrogen atom ([H]) | 324
C-H: [CH2]C(C)(C)c1ccc(O)[nH]1 + hydrogen atom ([H]) | 426
C-C: tert-butyl radical (C[C](C)C) + Oc1cc[c][nH]1 | 451
C-O: CC(C)(C)c1cc[c][nH]1 + hydroxyl radical ([OH]) | 482
C-H: CC(C)(C)c1[c]cc(O)[nH]1 + hydrogen atom ([H]) | 497
C-H: CC(C)(C)c1c[c]c(O)[nH]1 + hydrogen atom ([H]) | 502

CC(C)(C)c1ccc(S)[nH]1:

S-H: CC(C)(C)c1ccc([S])[nH]1 + hydrogen atom ([H]) | 289
C-C: methyl radical ([CH3]) + C[C](C)c1ccc(S)[nH]1 | 308
N-H: CC(C)(C)C1=CC=C(S)[N]1 + hydrogen atom ([H]) | 352
C-S: CC(C)(C)c1cc[c][nH]1 + sulfanyl radical ([SH]) | 398
C-H: [CH2]C(C)(C)c1ccc(S)[nH]1 + hydrogen atom ([H]) | 423
C-C: tert-butyl radical (C[C](C)C) + Sc1cc[c][nH]1 | 446
C-H: CC(C)(C)c1[c]cc(S)[nH]1 + hydrogen atom ([H]) | 494
C-H: CC(C)(C)c1c[c]c(S)[nH]1 + hydrogen atom ([H]) | 498

CC(C)(C)c1ccc[nH]1:

C-C: methyl radical ([CH3]) + C[C](C)c1ccc[nH]1 | 311
N-H: CC(C)(C)C1=CC=C[N]1 + hydrogen atom ([H]) | 383
C-H: [CH2]C(C)(C)c1ccc[nH]1 + hydrogen atom ([H]) | 426
C-C: tert-butyl radical (C[C](C)C) + [c]1ccc[nH]1 | 448
C-H: CC(C)(C)c1[c]cc[nH]1 + hydrogen atom ([H]) | 497
C-H: CC(C)(C)c1c[c]c[nH]1 + hydrogen atom ([H]) | 499
C-H: CC(C)(C)c1cc[c][nH]1 + hydrogen atom ([H]) | 500

CC(C)c1ccc(C(=O)O)[nH]1:

C-C: methyl radical ([CH3]) + C[CH]c1ccc(C(=O)O)[nH]1 | 310
C-H: C[C](C)c1ccc(C(=O)O)[nH]1 + hydrogen atom ([H]) | 349
N-H: CC(C)C1=CC=C(C(=O)O)[N]1 + hydrogen atom ([H]) | 398
C-H: [CH2]C(C)c1ccc(C(=O)O)[nH]1 + hydrogen atom ([H]) | 425
C-C: isopropyl radical (C[CH]C) + O=C(O)c1cc[c][nH]1 | 457
C-O: CC(C)c1ccc([C]=O)[nH]1 + hydroxyl radical ([OH]) | 458
O-H: CC(C)c1ccc(C([O])=O)[nH]1 + hydrogen atom ([H]) | 464
C-C: CC(C)c1cc[c][nH]1 + O=[C]O | 495
C-H: CC(C)c1[c]cc(C(=O)O)[nH]1 + hydrogen atom ([H]) | 500
C-H: CC(C)c1c[c]c(C(=O)O)[nH]1 + hydrogen atom ([H]) | 502

CC(C)c1ccc(C(N)=O)[nH]1:

C-C: methyl radical ([CH3]) + C[CH]c1ccc(C(N)=O)[nH]1 | 311
C-H: C[C](C)c1ccc(C(N)=O)[nH]1 + hydrogen atom ([H]) | 350
N-H: CC(C)C1=CC=C(C(N)=O)[N]1 + hydrogen atom ([H]) | 385
C-N: CC(C)c1ccc([C]=O)[nH]1 + amino radical ([NH2]) | 415
C-H: [CH2]C(C)c1ccc(C(N)=O)[nH]1 + hydrogen atom ([H]) | 425
C-C: isopropyl radical (C[CH]C) + NC(=O)c1cc[c][nH]1 | 457
N-H: CC(C)c1ccc(C([NH])=O)[nH]1 + hydrogen atom ([H]) | 461
C-C: CC(C)c1cc[c][nH]1 + N[C]=O | 473
C-H: CC(C)c1c[c]c(C(N)=O)[nH]1 + hydrogen atom ([H]) | 495
C-H: CC(C)c1[c]cc(C(N)=O)[nH]1 + hydrogen atom ([H]) | 499

CC(C)c1ccc(C2CC2)[nH]1:

C-C: methyl radical ([CH3]) + C[CH]c1ccc(C2CC2)[nH]1 | 309
C-H: C[C](C)c1ccc(C2CC2)[nH]1 + hydrogen atom ([H]) | 349
N-H: CC(C)C1=CC=C(C2CC2)[N]1 + hydrogen atom ([H]) | 356
C-H: CC(C)c1ccc([C]2CC2)[nH]1 + hydrogen atom ([H]) | 398
C-H: [CH2]C(C)c1ccc(C2CC2)[nH]1 + hydrogen atom ([H]) | 424
C-C: isopropyl radical (C[CH]C) + [c]1ccc(C2CC2)[nH]1 | 452
C-H: CC(C)c1ccc(C2[CH]C2)[nH]1 + hydrogen atom ([H]) | 455
C-H: CC(C)c1[c]cc(C2CC2)[nH]1 + hydrogen atom ([H]) | 496
C-H: CC(C)c1c[c]c(C2CC2)[nH]1 + hydrogen atom ([H]) | 498
C-C: CC(C)c1cc[c][nH]1 + [CH]1CC1 | 500